**Conformers (computed, gas phase, atoms numbered as in the SMILES, hydrogens last, ±0.004 eV)**

N=C(CS)OCCO

conformer,shape,energy above the lowest (eV)
1,N1-C2-C3-S4 -7°; C2-C3-S4-H12 -73°; N1-C2-O5-C6 -8°; C2-O5-C6-C7 73°; O5-C6-C7-O8 -95°; hydrogen bond O8-H···N1 1.91 Å,0.000
2,N1-C2-C3-S4 5°; C2-C3-S4-H12 74°; N1-C2-O5-C6 -6°; C2-O5-C6-C7 72°; O5-C6-C7-O8 -96°; hydrogen bond O8-H···N1 1.91 Å,0.004
3,N1-C2-C3-S4 6°; C2-C3-S4-H12 73°; N1-C2-O5-C6 0°; C2-O5-C6-C7 -179°; O5-C6-C7-O8 63°,0.060
4,N1-C2-C3-S4 -6°; C2-C3-S4-H12 -73°; N1-C2-O5-C6 -2°; C2-O5-C6-C7 86°; O5-C6-C7-O8 62°,0.085
5,N1-C2-C3-S4 7°; C2-C3-S4-H12 73°; N1-C2-O5-C6 2°; C2-O5-C6-C7 80°; O5-C6-C7-O8 67°,0.135

CP(C)COC(=S)CCl

conformer,shape,energy above the lowest (eV)
1,C1-P2-C4-O5 -53°; P2-C4-O5-C6 105°; C4-O5-C6-S7 5°; O5-C6-C8-Cl9 66°,0.000
2,C1-P2-C4-O5 -51°; P2-C4-O5-C6 -175°; C4-O5-C6-S7 -3°; O5-C6-C8-Cl9 -55°,0.014
3,C1-P2-C4-O5 73°; P2-C4-O5-C6 -178°; C4-O5-C6-S7 -4°; O5-C6-C8-Cl9 -65°,0.068
4,C1-P2-C4-O5 -176°; P2-C4-O5-C6 179°; C4-O5-C6-S7 -2°; O5-C6-C8-Cl9 -70°,0.094
5,C1-P2-C4-O5 177°; P2-C4-O5-C6 111°; C4-O5-C6-S7 -3°; O5-C6-C8-Cl9 -68°,0.128

Fc1ccc(C2CC2)s1

conformer,shape,energy above the lowest (eV)
1,C4-C5-C6-C7 33°,0.000
2,C4-C5-C6-C7 35°,0.041

CCC[C@@H](C)[C@@H]1CCc2nnccc2C1

conformer,shape,energy above the lowest (eV)
1,C1-C2-C3-C4 175°; C2-C3-C4-C5 63°; C3-C4-C6-C7 -75°,0.000
2,C1-C2-C3-C4 -172°; C2-C3-C4-C5 178°; C3-C4-C6-C7 -65°,0.002
3,C1-C2-C3-C4 -57°; C2-C3-C4-C5 180°; C3-C4-C6-C7 -66°,0.010
4,C1-C2-C3-C4 171°; C2-C3-C4-C5 55°; C3-C4-C6-C7 168°,0.018
5,C1-C2-C3-C4 59°; C2-C3-C4-C5 58°; C3-C4-C6-C7 60°,0.022

CC[C@@H](O)[C@@H](N[C@@H]1NCCO1)c1cnsc1C#N

conformer,shape,energy above the lowest (eV)
1,C1-C2-C3-O4 66°; C2-C3-O4-H25 -163°; C2-C3-C5-N6 -179°; C3-C5-N6-C7 -41°; C5-N6-C7-N8 79°; hydrogen bond O4-H···N8 1.95 Å,0.000
2,C1-C2-C3-O4 64°; C2-C3-O4-H25 -167°; C2-C3-C5-N6 -60°; C3-C5-N6-C7 -158°; C5-N6-C7-N8 -174°,0.006
3,C1-C2-C3-O4 64°; C2-C3-O4-H25 -67°; C2-C3-C5-N6 175°; C3-C5-N6-C7 179°; C5-N6-C7-N8 172°,0.040
4,C1-C2-C3-O4 -63°; C2-C3-O4-H25 -60°; C2-C3-C5-N6 55°; C3-C5-N6-C7 -164°; C5-N6-C7-N8 61°,0.052
5,C1-C2-C3-O4 -52°; C2-C3-O4-H25 -64°; C2-C3-C5-N6 170°; C3-C5-N6-C7 178°; C5-N6-C7-N8 171°,0.130

CC[C@@H](O)[C@@H](N[C@H]1NCCO1)c1cnsc1C#N

conformer,shape,energy above the lowest (eV)
1,C1-C2-C3-O4 175°; C2-C3-O4-H25 -162°; C2-C3-C5-N6 -172°; C3-C5-N6-C7 -56°; C5-N6-C7-N8 92°; hydrogen bond O4-H···N8 2.00 Å,0.000
2,C1-C2-C3-O4 63°; C2-C3-O4-H25 -167°; C2-C3-C5-N6 168°; C3-C5-N6-C7 66°; C5-N6-C7-N8 164°; hydrogen bond O4-H···O11 1.84 Å,0.106
3,C1-C2-C3-O4 -60°; C2-C3-O4-H25 72°; C2-C3-C5-N6 -66°; C3-C5-N6-C7 -82°; C5-N6-C7-N8 93°; hydrogen bond O4-H···N8 1.89 Å,0.136
4,C1-C2-C3-O4 60°; C2-C3-O4-H25 79°; C2-C3-C5-N6 -66°; C3-C5-N6-C7 -164°; C5-N6-C7-N8 77°; hydrogen bond O4-H···N6 2.25 Å,0.163
5,C1-C2-C3-O4 -41°; C2-C3-O4-H25 -154°; C2-C3-C5-N6 -176°; C3-C5-N6-C7 -53°; C5-N6-C7-N8 101°; hydrogen bond O4-H···N8 2.13 Å,0.178